## Enthalpies of homolysis (calculated, isolated molecules, 298.15 K, from a machine-learned potential, ±2 kJ/mol)

### CCC(O)C(=O)OCO

| bond | radicals formed | enthalpy of homolysis (kJ/mol) |
| --- | --- | --- |
| C-C | methyl radical ([CH3]) + [CH2]C(O)C(=O)OCO | 383 |
| C-C | ethyl radical ([CH2]C) + O=C([CH]O)OCO | 316 |
| C-O | CC[CH]C(=O)OCO + hydroxyl radical ([OH]) | 377 |
| C-C | CC[CH]O + O=[C]OCO | 385 |
| C-O | CCC(O)[C]=O + [O]CO | 420 |
| C-O | CCC(O)C([O])=O + [CH2]O | 399 |
| C-O | [CH2]OC(=O)C(O)CC + hydroxyl radical ([OH]) | 422 |
| C-H | [CH2]CC(O)C(=O)OCO + hydrogen atom ([H]) | 426 |
| C-H | C[CH]C(O)C(=O)OCO + hydrogen atom ([H]) | 419 |
| C-H | CC[C](O)C(=O)OCO + hydrogen atom ([H]) | 345 |
| O-H | CCC([O])C(=O)OCO + hydrogen atom ([H]) | 462 |
| C-H | CCC(O)C(=O)O[CH]O + hydrogen atom ([H]) | 413 |
| O-H | CCC(O)C(=O)OC[O] + hydrogen atom ([H]) | 451 |

### C=Cc1cc(OC)no1

| bond | radicals formed | enthalpy of homolysis (kJ/mol) |
| --- | --- | --- |
| C-C | vinyl radical ([CH]=C) + COc1c[c]on1 | 520 |
| C-O | C=Cc1c[c]no1 + methoxy radical (C[O]) | 453 |
| C-O | C=Cc1cc([O])no1 + methyl radical ([CH3]) | 294 |
| C-H | [CH]=Cc1cc(OC)no1 + hydrogen atom ([H]) | 472 |
| C-H | C=[C]c1cc(OC)no1 + hydrogen atom ([H]) | 445 |
| C-H | C=Cc1[c]c(OC)no1 + hydrogen atom ([H]) | 511 |
| C-H | [CH2]Oc1cc(C=C)on1 + hydrogen atom ([H]) | 417 |

### CN(C)CCCC1CC1

| bond | radicals formed | enthalpy of homolysis (kJ/mol) |
| --- | --- | --- |
| C-N | methyl radical ([CH3]) + C[N]CCCC1CC1 | 327 |
| C-N | C[N]C + [CH2]CCC1CC1 | 333 |
| C-C | [CH2]N(C)C + [CH2]CC1CC1 | 340 |
| C-C | [CH2]CN(C)C + [CH2]C1CC1 | 362 |
| C-C | [CH2]CCN(C)C + [CH]1CC1 | 413 |
| C-H | [CH2]N(C)CCCC1CC1 + hydrogen atom ([H]) | 390 |
| C-H | CN(C)[CH]CCC1CC1 + hydrogen atom ([H]) | 387 |
| C-H | CN(C)C[CH]CC1CC1 + hydrogen atom ([H]) | 412 |
| C-H | CN(C)CC[CH]C1CC1 + hydrogen atom ([H]) | 408 |
| C-H | CN(C)CCC[C]1CC1 + hydrogen atom ([H]) | 444 |
| C-H | CN(C)CCCC1[CH]C1 + hydrogen atom ([H]) | 455 |

### ClC=CCBr

| bond | radicals formed | enthalpy of homolysis (kJ/mol) |
| --- | --- | --- |
| C-Cl | chlorine atom ([Cl]) + [CH]=CCBr | 399 |
| C-C | [CH]=CCl + [CH2]Br | 425 |
| C-Br | [CH2]C=CCl + bromine atom ([Br]) | 227 |
| C-H | Cl[C]=CCBr + hydrogen atom ([H]) | 458 |
| C-H | ClC=[C]CBr + hydrogen atom ([H]) | 459 |
| C-H | ClC=C[CH]Br + hydrogen atom ([H]) | 356 |